**Reaction enthalpies from bond strengths, calculated (gas phase, 298.15 K, bond dissociation enthalpies in kJ/mol, from a machine-learned potential, ±2 kJ/mol)**

C=CC=CC=C + N (ammonia) -> C=CN + C=CC=C (1,3-butadiene); broken C-C in C=CC=CC=C 492, N-H in N (ammonia) 449; formed C-N in C=CN 427, C-H in C=CC=C (1,3-butadiene) 468; ΔH 941 - 895 = 46 kJ/mol

CCN1CCC(O)C1 + ClCl (chlorine) -> CCl (chloromethane) + OC1CCN(CCl)C1; broken C-C in CCN1CCC(O)C1 349, Cl-Cl in ClCl (chlorine) 242; formed C-Cl in CCl (chloromethane) 350, C-Cl in OC1CCN(CCl)C1 347; ΔH 591 - 697 = -106 kJ/mol